Computed vibrations (isolated molecules, harmonic)

C=CCC(=O)CC(=O)[C@H]1N[C@@H]2CCSC[C@H]2CS1, C13H19NO2S2:

Vibrational wavenumbers, cm⁻¹: 22, 28, 37, 49, 63, 79, 92, 117, 130, 148, 197, 233, 240, 268, 294, 302, 338, 344, 355, 385, 423, 431, 473, 500, 516, 550, 570, 608, 628, 685, 698, 713, 730, 757, 793, 806, 826, 873, 882, 892, 932, 937, 942, 946, 975, 1007, 1032, 1035, 1060, 1072, 1088, 1099, 1107, 1129, 1141, 1165, 1176, 1198, 1220, 1228, 1239, 1254, 1259, 1273, 1277, 1286, 1309, 1317, 1333, 1342, 1351, 1365, 1370, 1393, 1414, 1453, 1460, 1469, 1475, 1480, 1486, 1488, 1509, 1685, 1760, 1785, 3000, 3025, 3032, 3035, 3037, 3046, 3055, 3061, 3063, 3083, 3096, 3103, 3109, 3126, 3130, 3144, 3162, 3237, 3563
Zero-point energy: 192.3 kcal/mol
Entropy at 298.15 K (vibrations below 60 cm^-1 counted as 60): 587.0 J/(mol K)
Rotational constants (GHz): 0.534, 0.223, 0.185

C=CCC(=O)CC(=O)[C@H]1N[C@@H]2CCSC[C@@H]2CS1, C13H19NO2S2:

Vibrational wavenumbers, cm⁻¹: 18, 35, 42, 62, 77, 106, 116, 125, 148, 164, 194, 199, 239, 272, 298, 322, 339, 343, 394, 408, 426, 441, 488, 499, 521, 555, 588, 617, 658, 672, 690, 707, 731, 758, 772, 804, 832, 858, 876, 910, 927, 946, 953, 957, 968, 975, 1020, 1026, 1038, 1059, 1081, 1085, 1112, 1120, 1142, 1165, 1181, 1205, 1210, 1229, 1241, 1244, 1251, 1265, 1290, 1314, 1326, 1327, 1332, 1344, 1360, 1372, 1375, 1393, 1411, 1446, 1464, 1465, 1472, 1475, 1476, 1479, 1494, 1692, 1762, 1774, 2986, 3018, 3027, 3030, 3035, 3041, 3043, 3050, 3057, 3086, 3093, 3097, 3108, 3108, 3112, 3143, 3162, 3237, 3530
Zero-point energy: 192.3 kcal/mol
Entropy at 298.15 K (vibrations below 60 cm^-1 counted as 60): 577.8 J/(mol K)
Rotational constants (GHz): 0.638, 0.190, 0.177

C=CCC(=O)N[C@H](Sc1cccc(C#N)c1)c1nc(Cl)ns1, C14H11ClN4OS2:

Vibrational wavenumbers, cm⁻¹: 13, 22, 26, 42, 44, 52, 70, 79, 101, 106, 140, 152, 176, 205, 220, 250, 269, 301, 306, 368, 388, 389, 402, 417, 460, 460, 475, 496, 535, 558, 564, 581, 605, 633, 654, 688, 698, 703, 735, 747, 808, 818, 835, 856, 910, 922, 946, 952, 968, 971, 1005, 1008, 1014, 1027, 1102, 1114, 1124, 1126, 1160, 1188, 1220, 1233, 1261, 1262, 1279, 1293, 1307, 1327, 1335, 1347, 1424, 1435, 1452, 1472, 1506, 1512, 1537, 1612, 1635, 1690, 1750, 2281, 3052, 3100, 3108, 3143, 3155, 3192, 3204, 3207, 3216, 3239, 3591
Zero-point energy: 144.9 kcal/mol
Entropy at 298.15 K (vibrations below 60 cm^-1 counted as 60): 640.4 J/(mol K)
Rotational constants (GHz): 0.254, 0.207, 0.169

C=CCC(=O)c1cc(B(O)OC(C)=O)ccc1S, C12H13BO4S:

Vibrational wavenumbers, cm⁻¹: 18, 30, 45, 52, 71, 81, 97, 112, 117, 140, 181, 204, 234, 254, 266, 299, 353, 372, 397, 410, 423, 434, 471, 499, 521, 586, 596, 602, 633, 680, 691, 722, 743, 793, 805, 839, 852, 903, 918, 924, 938, 946, 962, 998, 1006, 1021, 1039, 1068, 1077, 1099, 1134, 1165, 1180, 1209, 1277, 1286, 1297, 1305, 1322, 1325, 1357, 1412, 1418, 1427, 1458, 1477, 1486, 1490, 1514, 1582, 1647, 1685, 1706, 1780, 2641, 3065, 3066, 3124, 3139, 3142, 3161, 3175, 3186, 3193, 3233, 3237, 3677
Zero-point energy: 146.5 kcal/mol
Entropy at 298.15 K (vibrations below 60 cm^-1 counted as 60): 584.3 J/(mol K)
Rotational constants (GHz): 0.572, 0.207, 0.155

C=CCC(=O)c1ccn(C(=O)N(/C=N\O)[C@H]2C[C@H](F)[C@H]2OC=C)c1, C16H18FN3O4:

Vibrational wavenumbers, cm⁻¹: 15, 20, 31, 35, 50, 57, 72, 80, 86, 99, 118, 133, 163, 179, 196, 201, 208, 229, 249, 262, 294, 323, 326, 341, 366, 396, 423, 462, 476, 502, 503, 559, 584, 588, 598, 606, 610, 654, 681, 716, 730, 746, 772, 780, 803, 845, 848, 859, 868, 883, 888, 916, 937, 944, 953, 958, 962, 986, 990, 999, 1009, 1023, 1053, 1062, 1086, 1097, 1101, 1127, 1137, 1175, 1205, 1221, 1244, 1246, 1250, 1264, 1274, 1277, 1287, 1295, 1322, 1334, 1354, 1361, 1364, 1367, 1399, 1401, 1410, 1435, 1451, 1455, 1460, 1477, 1481, 1528, 1591, 1682, 1688, 1700, 1734, 1777, 3040, 3058, 3090, 3116, 3143, 3150, 3162, 3174, 3179, 3182, 3206, 3214, 3238, 3260, 3276, 3284, 3290, 3832
Zero-point energy: 206.2 kcal/mol
Entropy at 298.15 K (vibrations below 60 cm^-1 counted as 60): 678.7 J/(mol K)
Rotational constants (GHz): 0.424, 0.126, 0.119

C=CCC(=O)c1ccn(C(=O)N(/C=N\O)[C@H]2C[C@@H](F)[C@H]2OC=C)c1, C16H18FN3O4:

Vibrational wavenumbers, cm⁻¹: 18, 25, 35, 38, 54, 69, 80, 84, 89, 95, 112, 117, 143, 158, 171, 197, 207, 224, 244, 256, 282, 298, 321, 355, 390, 408, 431, 446, 456, 495, 530, 539, 552, 587, 602, 621, 663, 666, 680, 687, 712, 742, 776, 791, 794, 820, 848, 860, 871, 889, 903, 918, 925, 934, 945, 946, 972, 979, 984, 996, 1011, 1017, 1035, 1049, 1090, 1103, 1128, 1140, 1162, 1177, 1189, 1216, 1232, 1243, 1255, 1263, 1268, 1290, 1302, 1316, 1324, 1342, 1346, 1350, 1362, 1380, 1386, 1407, 1425, 1430, 1441, 1442, 1447, 1472, 1490, 1536, 1595, 1692, 1695, 1698, 1738, 1762, 3015, 3073, 3086, 3099, 3100, 3113, 3142, 3164, 3174, 3176, 3182, 3194, 3237, 3268, 3273, 3279, 3290, 3830
Zero-point energy: 205.8 kcal/mol
Entropy at 298.15 K (vibrations below 60 cm^-1 counted as 60): 681.9 J/(mol K)
Rotational constants (GHz): 0.470, 0.125, 0.110